**Computed geometry (gas phase, Å, at the energy minimum)**

27
C10H15NO
H -0.096 1.623 2.947
H 2.517 0.817 1.566
H 1.761 0.102 0.142
H 0.602 -1.623 -0.238
H 0.868 1.905 -4.195
H 2.121 1.214 -3.166
C 1.567 0.663 1.055
C 0.165 0.576 -2.719
H 1.365 0.227 -4.417
C 0.404 0.668 3.144
C 1.182 1.002 -3.675
N 0.682 -0.090 1.932
H -0.242 -2.691 0.880
C -0.519 -0.564 1.272
O -1.500 1.608 0.714
H -0.225 0.074 3.807
C -0.686 0.230 -1.936
H -1.228 -0.858 2.054
H 1.345 0.866 3.655
C -1.655 -0.196 -0.928
H 1.159 1.643 0.777
C -0.316 -1.754 0.334
C -1.267 0.467 0.407
H -2.422 -2.028 -0.087
H -2.660 0.110 -1.215
H -1.399 -2.298 -1.502
C -1.522 -1.693 -0.607

Structure: CC#C[C@H]1CC[C@@H](N(C)C)C1=O

20
C7H10FNO
H -0.007 1.005 -1.259
H 0.862 -3.763 -2.742
H 0.759 -2.041 0.231
N 0.082 -1.700 -0.427
H -1.728 -0.744 -0.605
C -0.234 0.730 -0.235
C 0.216 2.393 1.734
C -0.814 3.372 2.194
C 1.291 -3.032 -2.063
C 0.238 -2.001 -1.745
O -0.437 -1.471 -2.610
F -1.163 3.101 3.513
H 1.168 2.390 2.251
H -1.714 3.305 1.586
H -1.063 -0.781 1.035
H 2.113 -2.539 -2.579
C -0.820 -0.641 -0.015
C 0.005 1.563 0.743
H 1.675 -3.536 -1.179
H -0.429 4.390 2.173

Structure: CC(=O)NCC=C=CCF

29
C11H13NO3S
C 3.905 0.198 -0.257
H -0.447 0.864 1.869
S 1.915 -3.064 0.158
H -2.265 1.790 -0.089
C 0.093 -2.548 -1.560
C 3.171 -0.492 -1.125
H 1.278 -0.196 -2.068
H 4.982 0.194 -0.328
O 1.180 0.270 -0.062
C -3.863 3.151 1.439
H -0.937 -4.507 -1.493
H 3.450 0.774 0.535
C -0.064 0.733 -0.218
H -4.135 2.988 0.399
O -0.753 0.552 -1.191
H 0.838 -5.242 0.297
H -4.544 2.592 2.078
N -1.819 2.020 0.781
C -0.137 -3.881 -1.130
C 1.174 -1.974 -0.949
H -0.518 -2.017 -2.275
H 0.221 2.321 1.173
C 0.774 -4.287 -0.196
C -0.492 1.515 0.995
C -2.453 2.720 1.753
C 1.676 -0.576 -1.127
H -3.966 4.205 1.683
H 3.645 -1.071 -1.909
O -1.912 2.969 2.817

Structure: C=C[C@H](OC(=O)CNC(C)=O)c1cccs1

27
C8H12NO3PS2
C 1.684 -2.222 -0.684
H 3.486 0.695 2.051
H 2.706 -1.875 -0.821
C 1.358 0.165 -2.179
H -0.226 1.277 -2.429
C 1.026 1.238 2.459
H -2.243 -1.707 -0.525
C 1.311 0.441 1.340
H 1.568 -2.598 0.332
C -0.960 0.730 0.726
C 0.284 0.131 0.436
H 1.814 1.454 3.171
S -2.390 0.634 -0.340
O -3.379 1.514 0.205
H 1.512 -0.398 -3.108
C -1.136 1.528 1.850
H 2.336 0.371 -1.743
H -2.095 1.986 2.042
O 0.731 1.402 -2.407
H -3.888 -1.051 -0.795
C -2.998 -1.011 -0.170
P 0.395 -0.962 -1.057
H 1.502 -3.051 -1.367
O -1.964 0.822 -1.701
S 2.974 -0.110 1.116
N -0.156 1.770 2.723
H -3.255 -1.176 0.873

Structure: C[P@](CO)c1c(S)cncc1S(C)(=O)=O